Bond dissociation enthalpies (computed, gas phase, 298.15 K, some bonds left out, ±0.5 kcal/mol)

C#CC1C=CC=C1

bond	radicals formed	bond dissociation enthalpy (kcal/mol)
C-H	[C]#CC1C=CC=C1 + hydrogen atom, [H]	133.4
C-H	C#CC1[C]=CC=C1 + hydrogen atom, [H]	117.2
C-H	C#CC1C=[C]C=C1 + hydrogen atom, [H]	115.6
C-C	[C]#C + [CH]1C=CC=C1	104.5
C-H	C#C[C]1C=CC=C1 + hydrogen atom, [H]	72.8

O=C1CC1c1ccc(Cl)cc1

bond	radicals formed	bond dissociation enthalpy (kcal/mol)
C-H	O=C1CC1c1c[c]c(Cl)cc1 + hydrogen atom, [H]	114.4
C-H	O=C1CC1c1[c]cc(Cl)cc1 + hydrogen atom, [H]	113.0
C-Cl	O=C1CC1c1cc[c]cc1 + chlorine atom, [Cl]	96.9
C-H	O=C1C[C]1c1ccc(Cl)cc1 + hydrogen atom, [H]	88.6

Cc1nc(C(C)(C)C)co1

bond	radicals formed	bond dissociation enthalpy (kcal/mol)
C-H	Cc1nc(C(C)(C)C)[c]o1 + hydrogen atom, [H]	120.9
C-C	methyl radical, [CH3] + CC(C)(C)c1co[c]n1	113.0
C-C	Cc1n[c]co1 + tert-butyl radical, C[C](C)C	108.6
C-H	[CH2]C(C)(C)c1coc(C)n1 + hydrogen atom, [H]	103.0
C-H	[CH2]c1nc(C(C)(C)C)co1 + hydrogen atom, [H]	90.3
C-C	C[C](C)c1coc(C)n1 + methyl radical, [CH3]	76.9

COCCC(=O)N=[N+]=[N-]

bond	radicals formed	bond dissociation enthalpy (kcal/mol)
C-H	[CH2]OCCC(=O)N=[N+]=[N-] + hydrogen atom, [H]	96.6
C-H	CO[CH]CC(=O)N=[N+]=[N-] + hydrogen atom, [H]	95.5
C-H	COC[CH]C(=O)N=[N+]=[N-] + hydrogen atom, [H]	94.0
C-C	[CH2]COC + [N-]=[N+]=N[C]=O	90.7
C-O	methoxy radical, C[O] + [CH2]CC(=O)N=[N+]=[N-]	85.6
C-O	methyl radical, [CH3] + [N-]=[N+]=NC(=O)CC[O]	84.3
C-C	[CH2]OC + [CH2]C(=O)N=[N+]=[N-]	82.1
C-N	COCC[C]=O + [N]=[N+]=[N-]	78.7

C=CCC=CCl

bond	radicals formed	bond dissociation enthalpy (kcal/mol)
C-H	[CH]=CCC=CCl + hydrogen atom, [H]	111.7
C-H	C=CCC=[C]Cl + hydrogen atom, [H]	109.1
C-H	C=CC[C]=CCl + hydrogen atom, [H]	108.8
C-H	C=[C]CC=CCl + hydrogen atom, [H]	108.2
C-Cl	[CH]=CCC=C + chlorine atom, [Cl]	95.5
C-C	allyl radical, [CH2]C=C + [CH]=CCl	87.5
C-C	vinyl radical, [CH]=C + [CH2]C=CCl	84.4
C-H	C=C[CH]C=CCl + hydrogen atom, [H]	74.7